Computed bond strengths (gas phase, 298.15 K, ±2 kJ/mol)

C=CC1CCCC(C2CC2)O1

bond	radicals formed	bond dissociation enthalpy (kJ/mol)
C-C	[CH]=C + [CH]1CCCC(C2CC2)O1	410.4
C-C	C=CC1CCC[CH]O1 + [CH]1CC1	407.5
C-H	[CH]=CC1CCCC(C2CC2)O1 + [H]	467.3
C-H	C=[C]C1CCCC(C2CC2)O1 + [H]	458.2
C-H	C=C[C]1CCCC(C2CC2)O1 + [H]	340.8
C-H	C=CC1[CH]CCC(C2CC2)O1 + [H]	422.9
C-H	C=CC1C[CH]CC(C2CC2)O1 + [H]	414.2
C-H	C=CC1CC[CH]C(C2CC2)O1 + [H]	420.9
C-H	C=CC1CCC[C](C2CC2)O1 + [H]	391.6
C-H	C=CC1CCCC([C]2CC2)O1 + [H]	450.6
C-H	C=CC1CCCC(C2[CH]C2)O1 + [H]	455.9

O=C(C1CC1)C(F)(F)F

bond	radicals formed	bond dissociation enthalpy (kJ/mol)
C-C	O=[C]C(F)(F)F + [CH]1CC1	420.3
C-C	O=[C]C1CC1 + F[C](F)F	357.4
C-F	O=C([C](F)F)C1CC1 + [F]	492.6
C-H	O=C([C]1CC1)C(F)(F)F + [H]	465.2
C-H	O=C(C1[CH]C1)C(F)(F)F + [H]	459.8

C#CC(CCC#N)=NO

bond	radicals formed	bond dissociation enthalpy (kJ/mol)
C-C	[C]#C + N#CCC[C]=NO	544.1
C-C	C#C[C]=NO + [CH2]CC#N	391.1
C-C	C#CC([CH2])=NO + [CH2]C#N	293.1
C-C	C#CC(C[CH2])=NO + [C]#N	505.1
N-O	C#CC(=[N])CCC#N + [OH]	270.3
C-H	[C]#CC(CCC#N)=NO + [H]	558.7
C-H	C#CC([CH]CC#N)=NO + [H]	368.3
C-H	C#CC(C[CH]C#N)=NO + [H]	392.4
O-H	C#CC(CCC#N)=N[O] + [H]	357.5